Enthalpies of homolysis (calculated, gas phase, 298.15 K, from a machine-learned potential, ±0.5 kcal/mol)

C=CCC(C(=O)NCO)N(C)C:

bond	radicals formed	enthalpy of homolysis (kcal/mol)
C-C	vinyl radical ([CH]=C) + [CH2]C(C(=O)NCO)N(C)C	100.4
C-C	allyl radical ([CH2]C=C) + CN(C)[CH]C(=O)NCO	62.1
C-C	C=CC[CH]N(C)C + O=[C]NCO	82.2
C-N	C=CCC([C]=O)N(C)C + [NH]CO	98.5
C-N	C=CCC(C([NH])=O)N(C)C + [CH2]O	100.6
C-O	[CH2]NC(=O)C(CC=C)N(C)C + hydroxyl radical ([OH])	92.2
C-N	C=CC[CH]C(=O)NCO + C[N]C	74.8
C-N	C=CCC([N]C)C(=O)NCO + methyl radical ([CH3])	77.0
C-H	[CH]=CCC(C(=O)NCO)N(C)C + hydrogen atom ([H])	111.0
C-H	C=[C]CC(C(=O)NCO)N(C)C + hydrogen atom ([H])	107.9
C-H	C=C[CH]C(C(=O)NCO)N(C)C + hydrogen atom ([H])	85.6
C-H	C=CC[C](C(=O)NCO)N(C)C + hydrogen atom ([H])	85.9
N-H	C=CCC(C(=O)[N]CO)N(C)C + hydrogen atom ([H])	111.5
C-H	C=CCC(C(=O)N[CH]O)N(C)C + hydrogen atom ([H])	91.9
O-H	C=CCC(C(=O)NC[O])N(C)C + hydrogen atom ([H])	107.4
C-H	[CH2]N(C)C(CC=C)C(=O)NCO + hydrogen atom ([H])	92.7

O=C(NCO)NCCO:

bond	radicals formed	enthalpy of homolysis (kcal/mol)
C-N	O=[C]NCCO + [NH]CO	96.8
C-N	[NH]C(=O)NCCO + [CH2]O	94.4
C-O	[CH2]NC(=O)NCCO + hydroxyl radical ([OH])	93.8
C-N	O=[C]NCO + [NH]CCO	96.4
C-N	[NH]C(=O)NCO + [CH2]CO	94.0
C-C	[CH2]NC(=O)NCO + [CH2]O	82.2
C-O	[CH2]CNC(=O)NCO + hydroxyl radical ([OH])	96.3
N-H	O=C([N]CO)NCCO + hydrogen atom ([H])	104.5
C-H	O=C(N[CH]O)NCCO + hydrogen atom ([H])	95.0
O-H	[O]CNC(=O)NCCO + hydrogen atom ([H])	108.6
N-H	O=C([N]CCO)NCO + hydrogen atom ([H])	103.0
C-H	O=C(N[CH]CO)NCO + hydrogen atom ([H])	93.7
C-H	O=C(NCO)NC[CH]O + hydrogen atom ([H])	93.0
O-H	[O]CCNC(=O)NCO + hydrogen atom ([H])	105.2